**Bond dissociation enthalpy by substituent (computed, gas phase, 298.15 K, ±0.02 eV)**

| substituent | molecule | product | bond dissociation enthalpy (eV) |
| --- | --- | --- | --- |
| methoxy | CCCC(O)COC | CC[CH]C(O)COC + [H] | 4.359 |
| nitro | CCCC(O)C[N+](=O)[O-] | CC[CH]C(O)C[N+](=O)[O-] + [H] | 4.366 |
| methylthio | CCCC(O)CSC | CC[CH]C(O)CSC + [H] | 4.348 |
| H | CCCC(C)O | CC[CH]C(C)O + [H] | 4.317 |
| methoxycarbonyl | CCCC(O)CC(=O)OC | CC[CH]C(O)CC(=O)OC + [H] | 4.360 |
| isopropyl | CCCC(O)CC(C)C | CC[CH]C(O)CC(C)C + [H] | 4.307 |
| cyano | CCCC(O)CC#N | CC[CH]C(O)CC#N + [H] | 4.338 |
| chloro | CCCC(O)CCl | CC[CH]C(O)CCl + [H] | 4.357 |
| bromo | CCCC(O)CBr | CC[CH]C(O)CBr + [H] | 4.354 |
| acetamido | CCCC(O)CNC(C)=O | CC[CH]C(O)CNC(C)=O + [H] | 4.338 |
| phenyl | CCCC(O)Cc1ccccc1 | CC[CH]C(O)Cc1ccccc1 + [H] | 4.332 |
| amino | CCCC(O)CN | CC[CH]C(O)CN + [H] | 4.357 |

| substituent | molecule | product | bond dissociation enthalpy (eV) |
| --- | --- | --- | --- |
| methylsulfonyl | CC(=O)Oc1nc2ccc(S(C)(=O)=O)cc2[nH]1 | CC(=O)OC1=Nc2ccc(S(C)(=O)=O)cc2[N]1 + [H] | 4.431 |
| chloro | CC(=O)Oc1nc2ccc(Cl)cc2[nH]1 | CC(=O)OC1=Nc2ccc(Cl)cc2[N]1 + [H] | 4.270 |
| methyl | CC(=O)Oc1nc2ccc(C)cc2[nH]1 | CC(=O)OC1=Nc2ccc(C)cc2[N]1 + [H] | 4.244 |
| amino | CC(=O)Oc1nc2ccc(N)cc2[nH]1 | CC(=O)OC1=Nc2ccc(N)cc2[N]1 + [H] | 3.905 |
| methoxy | COc1ccc2nc(OC(C)=O)[nH]c2c1 | COc1ccc2c(c1)[N]C(OC(C)=O)=N2 + [H] | 4.094 |
| isopropyl | CC(=O)Oc1nc2ccc(C(C)C)cc2[nH]1 | CC(=O)OC1=Nc2ccc(C(C)C)cc2[N]1 + [H] | 4.232 |
| formyl | CC(=O)Oc1nc2ccc(C=O)cc2[nH]1 | CC(=O)OC1=Nc2ccc(C=O)cc2[N]1 + [H] | 4.380 |
| acetamido | CC(=O)Nc1ccc2nc(OC(C)=O)[nH]c2c1 | CC(=O)Nc1ccc2c(c1)[N]C(OC(C)=O)=N2 + [H] | 4.159 |
| bromo | CC(=O)Oc1nc2ccc(Br)cc2[nH]1 | CC(=O)OC1=Nc2ccc(Br)cc2[N]1 + [H] | 4.282 |
| acetyl | CC(=O)Oc1nc2ccc(C(C)=O)cc2[nH]1 | CC(=O)OC1=Nc2ccc(C(C)=O)cc2[N]1 + [H] | 4.372 |
| hydroxy | CC(=O)Oc1nc2ccc(O)cc2[nH]1 | CC(=O)OC1=Nc2ccc(O)cc2[N]1 + [H] | 4.079 |
| dimethylamino | CC(=O)Oc1nc2ccc(N(C)C)cc2[nH]1 | CC(=O)OC1=Nc2ccc(N(C)C)cc2[N]1 + [H] | 3.836 |